## Bonds broken and formed (calculated, isolated molecules, 298.15 K, bond dissociation enthalpies in kJ/mol, ±2 kJ/mol)

O=C1CC(F)C(=O)O1 + hydrogen bromide (Br) -> O=C1CC(Br)C(=O)O1 + hydrogen fluoride (F); broken C-F in O=C1CC(F)C(=O)O1 422, Br-H in hydrogen bromide (Br) 365; formed C-Br in O=C1CC(Br)C(=O)O1 248, F-H in hydrogen fluoride (F) 570; ΔH 787 - 818 = -31 kJ/mol

O=C1CC(O)C(=O)O1 + methane (C) -> COC1CC(=O)OC1=O + hydrogen ([H][H]); broken O-H in O=C1CC(O)C(=O)O1 459, C-H in methane (C) 438; formed O-C in COC1CC(=O)OC1=O 364, H-H in hydrogen ([H][H]) 435; ΔH 897 - 799 = 98 kJ/mol

O=C1CC(S)C(=O)O1 + chloromethane (CCl) -> methanethiol (CS) + O=C1CC(Cl)C(=O)O1; broken S-C in O=C1CC(S)C(=O)O1 277, C-Cl in chloromethane (CCl) 350; formed S-C in methanethiol (CS) 311, C-Cl in O=C1CC(Cl)C(=O)O1 304; ΔH 627 - 615 = 12 kJ/mol